# Computed conformers (gas phase, atoms numbered as in the SMILES, hydrogens last, ±0.4 kJ/mol)

## C=C(CC[C@@H]1[C@@H]2[C@H](N[C@@H](Cl)[C@H]1[Si](C)(C)C)SCC[C@H]2OC)C(C)=O

{"conformer": "1", "shape": "C1-C2-C3-C4 111°; C2-C3-C4-C5 -73°; C3-C4-C5-C6 -75°; C9-C11-Si12-C13 -27°; C18-C19-O20-C21 -90°", "relative_energy_kj_per_mol": 0.00}
{"conformer": "2", "shape": "C1-C2-C3-C4 -108°; C2-C3-C4-C5 -178°; C3-C4-C5-C6 -73°; C9-C11-Si12-C13 98°; C18-C19-O20-C21 -88°", "relative_energy_kj_per_mol": 3.61}
{"conformer": "3", "shape": "C1-C2-C3-C4 2°; C2-C3-C4-C5 -178°; C3-C4-C5-C6 68°; C9-C11-Si12-C13 -29°; C18-C19-O20-C21 -86°", "relative_energy_kj_per_mol": 6.56}
{"conformer": "4", "shape": "C1-C2-C3-C4 111°; C2-C3-C4-C5 -160°; C3-C4-C5-C6 66°; C9-C11-Si12-C13 95°; C18-C19-O20-C21 52°", "relative_energy_kj_per_mol": 17.45}

## C=C(CC[C@@H]1[C@@H]2[C@H](OC)CCS[C@@H]2N[C@H](Cl)[C@@H]1[Si](C)(C)C)C(C)=O

{"conformer": "1", "shape": "C1-C2-C3-C4 96°; C2-C3-C4-C5 -179°; C3-C4-C5-C6 -82°; C6-C7-O8-C9 160°; C15-C17-Si18-C19 -180°; hydrogen bond N14-H···O8 2.26 Å", "relative_energy_kj_per_mol": 0.00}
{"conformer": "2", "shape": "C1-C2-C3-C4 5°; C2-C3-C4-C5 174°; C3-C4-C5-C6 -80°; C6-C7-O8-C9 157°; C15-C17-Si18-C19 -64°; hydrogen bond N14-H···O8 2.28 Å", "relative_energy_kj_per_mol": 5.74}
{"conformer": "3", "shape": "C1-C2-C3-C4 109°; C2-C3-C4-C5 178°; C3-C4-C5-C6 -121°; C6-C7-O8-C9 178°; C15-C17-Si18-C19 -82°", "relative_energy_kj_per_mol": 19.22}

## C[S@@](=O)[C@@H]1C(=O)NC(=O)[C@H]1CCl

{"conformer": "1", "shape": "C1-S2-C4-C5 46°; C8-C10-C11-Cl12 63°", "relative_energy_kj_per_mol": 0.00}
{"conformer": "2", "shape": "C1-S2-C4-C5 -62°; C8-C10-C11-Cl12 65°", "relative_energy_kj_per_mol": 0.72}
{"conformer": "3", "shape": "C1-S2-C4-C5 -66°; C8-C10-C11-Cl12 -179°", "relative_energy_kj_per_mol": 3.41}
{"conformer": "4", "shape": "C1-S2-C4-C5 47°; C8-C10-C11-Cl12 -180°", "relative_energy_kj_per_mol": 11.53}
{"conformer": "5", "shape": "C1-S2-C4-C5 -63°; C8-C10-C11-Cl12 -66°", "relative_energy_kj_per_mol": 18.23}